Conformers, calculated (gas phase, atoms numbered as in the SMILES, hydrogens last, ±0.1 kcal/mol)

**C=C(C)CC(=O)/C=C(\O)Oc1ccccc1**

| conformer | shape | ΔE (kcal/mol) |
| --- | --- | --- |
| 1 | C1-C2-C4-C5 114°; C2-C4-C5-O6 109°; C4-C5-C7-C8 178°; C7-C8-O9-H25 0°; C7-C8-O10-C11 -2°; hydrogen bond O9-H···O6 1.56 Å | 0.00 |
| 2 | C1-C2-C4-C5 114°; C2-C4-C5-O6 141°; C4-C5-C7-C8 -179°; C7-C8-O9-H25 0°; C7-C8-O10-C11 -175°; hydrogen bond O9-H···O6 1.44 Å | 0.70 |
| 3 | C1-C2-C4-C5 -118°; C2-C4-C5-O6 -106°; C4-C5-C7-C8 -179°; C7-C8-O9-H25 0°; C7-C8-O10-C11 -176°; hydrogen bond O9-H···O6 1.46 Å | 0.79 |
| 4 | C1-C2-C4-C5 -116°; C2-C4-C5-O6 20°; C4-C5-C7-C8 -178°; C7-C8-O9-H25 0°; C7-C8-O10-C11 -175°; hydrogen bond O9-H···O6 1.47 Å | 1.60 |

**C=C(C)CC(=O)/C=C(\O)c1ccc(C#N)cc1**

| conformer | shape | ΔE (kcal/mol) |
| --- | --- | --- |
| 1 | C1-C2-C4-C5 -119°; C2-C4-C5-O6 -128°; C4-C5-C7-C8 180°; C7-C8-O9-H26 0°; C7-C8-C10-C11 175°; hydrogen bond O9-H···O6 1.62 Å | 0.00 |
| 2 | C1-C2-C4-C5 -114°; C2-C4-C5-O6 13°; C4-C5-C7-C8 -179°; C7-C8-O9-H26 0°; C7-C8-C10-C11 16°; hydrogen bond O9-H···O6 1.63 Å | 1.02 |
| 3 | C1-C2-C4-C5 -10°; C2-C4-C5-O6 107°; C4-C5-C7-C8 180°; C7-C8-O9-H26 0°; C7-C8-C10-C11 19°; hydrogen bond O9-H···O6 1.63 Å | 1.19 |
| 4 | C1-C2-C4-C5 10°; C2-C4-C5-O6 -103°; C4-C5-C7-C8 -178°; C7-C8-O9-H26 0°; C7-C8-C10-C11 172°; hydrogen bond O9-H···O6 1.62 Å | 1.23 |

**C=C(C)CC(=O)/C=C(\O)c1ccccc1**

| conformer | shape | ΔE (kcal/mol) |
| --- | --- | --- |
| 1 | C1-C2-C4-C5 -117°; C2-C4-C5-O6 -132°; C4-C5-C7-C8 180°; C7-C8-O9-H24 0°; C7-C8-C10-C11 -17°; hydrogen bond O9-H···O6 1.62 Å | 0.00 |
| 2 | C1-C2-C4-C5 -117°; C2-C4-C5-O6 -114°; C4-C5-C7-C8 -179°; C7-C8-O9-H24 0°; C7-C8-C10-C11 -14°; hydrogen bond O9-H···O6 1.62 Å | 0.01 |
| 3 | C1-C2-C4-C5 119°; C2-C4-C5-O6 132°; C4-C5-C7-C8 -180°; C7-C8-O9-H24 0°; C7-C8-C10-C11 -12°; hydrogen bond O9-H···O6 1.62 Å | 0.07 |
| 4 | C1-C2-C4-C5 118°; C2-C4-C5-O6 113°; C4-C5-C7-C8 178°; C7-C8-O9-H24 0°; C7-C8-C10-C11 162°; hydrogen bond O9-H···O6 1.62 Å | 0.08 |
| 5 | C1-C2-C4-C5 111°; C2-C4-C5-O6 -2°; C4-C5-C7-C8 178°; C7-C8-O9-H24 0°; C7-C8-C10-C11 16°; hydrogen bond O9-H···O6 1.63 Å | 0.98 |

**C=C(C)CC(=O)/C=C\O**

| conformer | shape | ΔE (kcal/mol) |
| --- | --- | --- |
| 1 | C1-C2-C4-C5 -118°; C2-C4-C5-O6 -120°; C4-C5-C7-C8 180°; C7-C8-O9-H19 0°; hydrogen bond O9-H···O6 1.68 Å | 0.00 |
| 2 | C1-C2-C4-C5 113°; C2-C4-C5-O6 -11°; C4-C5-C7-C8 179°; C7-C8-O9-H19 0°; hydrogen bond O9-H···O6 1.69 Å | 0.71 |
| 3 | C1-C2-C4-C5 10°; C2-C4-C5-O6 -102°; C4-C5-C7-C8 -179°; C7-C8-O9-H19 0°; hydrogen bond O9-H···O6 1.68 Å | 1.16 |
| 4 | C1-C2-C4-C5 106°; C2-C4-C5-O6 -89°; C4-C5-C7-C8 -179°; C7-C8-O9-H19 0°; hydrogen bond O9-H···O6 1.67 Å | 1.33 |

**C=C/C(O)=C/C(=O)CC(F)(F)F**

| conformer | shape | ΔE (kcal/mol) |
| --- | --- | --- |
| 1 | C1-C2-C3-O4 0°; C2-C3-O4-H16 -180°; C3-C5-C6-O7 1°; C5-C6-C8-C9 71°; C6-C8-C9-F10 173°; hydrogen bond O4-H···O7 1.66 Å | 0.00 |
| 2 | C1-C2-C3-O4 0°; C2-C3-O4-H16 -180°; C3-C5-C6-O7 0°; C5-C6-C8-C9 163°; C6-C8-C9-F10 -56°; hydrogen bond O4-H···O7 1.67 Å | 0.96 |
| 3 | C1-C2-C3-O4 -165°; C2-C3-O4-H16 -180°; C3-C5-C6-O7 -1°; C5-C6-C8-C9 -73°; C6-C8-C9-F10 66°; hydrogen bond O4-H···O7 1.64 Å | 2.03 |
| 4 | C1-C2-C3-O4 -162°; C2-C3-O4-H16 180°; C3-C5-C6-O7 0°; C5-C6-C8-C9 -173°; C6-C8-C9-F10 178°; hydrogen bond O4-H···O7 1.65 Å | 3.10 |
| 5 | C1-C2-C3-O4 164°; C2-C3-O4-H16 -180°; C3-C5-C6-O7 0°; C5-C6-C8-C9 156°; C6-C8-C9-F10 -173°; hydrogen bond O4-H···O7 1.64 Å | 3.21 |

**C=C/C(O)=C/C(=O)CCC**

| conformer | shape | ΔE (kcal/mol) |
| --- | --- | --- |
| 1 | C1-C2-C3-O4 0°; C2-C3-O4-H14 180°; C3-C5-C6-O7 1°; C5-C6-C8-C9 -163°; C6-C8-C9-C10 69°; hydrogen bond O4-H···O7 1.66 Å | 0.00 |
| 2 | C1-C2-C3-O4 0°; C2-C3-O4-H14 180°; C3-C5-C6-O7 0°; C5-C6-C8-C9 -180°; C6-C8-C9-C10 180°; hydrogen bond O4-H···O7 1.66 Å | 0.05 |
| 3 | C1-C2-C3-O4 -1°; C2-C3-O4-H14 179°; C3-C5-C6-O7 0°; C5-C6-C8-C9 -126°; C6-C8-C9-C10 66°; hydrogen bond O4-H···O7 1.63 Å | 0.29 |
| 4 | C1-C2-C3-O4 0°; C2-C3-O4-H14 -180°; C3-C5-C6-O7 0°; C5-C6-C8-C9 -90°; C6-C8-C9-C10 -180°; hydrogen bond O4-H···O7 1.64 Å | 0.38 |
| 5 | C1-C2-C3-O4 0°; C2-C3-O4-H14 180°; C3-C5-C6-O7 0°; C5-C6-C8-C9 121°; C6-C8-C9-C10 178°; hydrogen bond O4-H···O7 1.64 Å | 0.52 |